Conformers of CC(C)c1cc(C#N)ccn1, computed (isolated molecules, atoms numbered as in the SMILES, hydrogens last, ±0.1 kcal/mol)

conformer  shape             ΔE (kcal/mol)
1          C1-C2-C4-C5 119°  0.00
2          C1-C2-C4-C5 62°   0.77